Bond lengths and angles, computed (isolated molecules, atoms numbered as in the SMILES, hydrogens last):

CC(=O)N[C@H]1CCCSCS[C@@H]1C

bond	length (Å)
C1-C2	1.510
C2=O3	1.219
C2-N4	1.360
N4-C5	1.455
C5-C6	1.532
C6-C7	1.530
C7-C8	1.529
C8-S9	1.812
S9-C10	1.802
C10-S11	1.810
S11-C12	1.816
C12-C13	1.524
C12-C5	1.538

angle	value (degrees)
C1-C2-O3	122.0
C1-C2-N4	115.4
O3-C2-N4	122.5
C2-N4-C5	122.4
N4-C5-C6	110.9
N4-C5-C12	107.1
C6-C5-C12	119.1
C5-C6-C7	119.1
C6-C7-C8	117.6
C7-C8-S9	116.1
C8-S9-C10	102.4
S9-C10-S11	117.2
C10-S11-C12	100.7
S11-C12-C13	110.3

CC(=O)N[C@H]1CCCc2c1ccc1c2CCN1

bond	length (Å)
C1-C2	1.510
C2=O3	1.220
C2-N4	1.357
N4-C5	1.463
C5-C6	1.526
C6-C7	1.520
C7-C8	1.522
C8-C9	1.508
C9:C10	1.404
C10:C11	1.398
C11:C12	1.390
C12:C13	1.390
C13:C14	1.393
C14-C15	1.508
C15-C16	1.536
C16-N17	1.471
C10-C5	1.511
N17-C13	1.400
C14:C9	1.389

angle	value (degrees)
C1-C2-O3	121.9
C1-C2-N4	115.9
O3-C2-N4	122.2
C2-N4-C5	121.6
N4-C5-C6	111.0
N4-C5-C10	108.6
C6-C5-C10	112.4
C5-C6-C7	110.6
C6-C7-C8	109.9
C7-C8-C9	112.6
C8-C9-C10	122.0
C8-C9-C14	120.0
C10-C9-C14	118.0
C9-C10-C11	119.7

CC(=O)N[C@H]1CCCc2cccc(C(=O)O[C@H]3CCS3)c21

bond	length (Å)
C1-C2	1.509
C2=O3	1.221
C2-N4	1.359
N4-C5	1.461
C5-C6	1.530
C6-C7	1.519
C7-C8	1.521
C8-C9	1.505
C9:C10	1.396
C10:C11	1.386
C11:C12	1.389
C12:C13	1.391
C13-C14	1.485
C14=O15	1.208
C14-O16	1.350
O16-C17	1.427
C17-C18	1.529
C18-C19	1.538
C19-S20	1.837
C13:C21	1.404
C21-C5	1.525
C21:C9	1.395
S20-C17	1.822

angle	value (degrees)
C1-C2-O3	121.8
C1-C2-N4	115.8
O3-C2-N4	122.4
C2-N4-C5	121.6
N4-C5-C6	110.6
N4-C5-C21	110.5
C6-C5-C21	114.2
C5-C6-C7	111.6
C6-C7-C8	108.7
C7-C8-C9	111.2
C8-C9-C10	119.8
C8-C9-C21	120.7
C10-C9-C21	119.5
C9-C10-C11	121.5

CC(=O)N[C@H]1CCCc2cccc(C(=O)O[C@@H]3CCS3)c21

bond	length (Å)
C1-C2	1.507
C2=O3	1.222
C2-N4	1.359
N4-C5	1.454
C5-C6	1.527
C6-C7	1.517
C7-C8	1.519
C8-C9	1.511
C9:C10	1.398
C10:C11	1.384
C11:C12	1.389
C12:C13	1.391
C13-C14	1.493
C14=O15	1.207
C14-O16	1.343
O16-C17	1.429
C17-C18	1.529
C18-C19	1.540
C19-S20	1.836
C13:C21	1.409
C21-C5	1.520
C21:C9	1.401
S20-C17	1.818

angle	value (degrees)
C1-C2-O3	122.6
C1-C2-N4	115.2
O3-C2-N4	122.1
C2-N4-C5	121.5
N4-C5-C6	110.2
N4-C5-C21	109.7
C6-C5-C21	113.1
C5-C6-C7	110.9
C6-C7-C8	108.2
C7-C8-C9	112.1
C8-C9-C10	118.3
C8-C9-C21	122.0
C10-C9-C21	119.7
C9-C10-C11	121.5

CC(=O)N[C@H]1CCCc2scnc21

bond	length (Å)
C1-C2	1.509
C2=O3	1.220
C2-N4	1.360
N4-C5	1.451
C5-C6	1.528
C6-C7	1.526
C7-C8	1.531
C8-C9	1.497
C9:S10	1.718
S10:C11	1.719
C11:N12	1.301
N12:C13	1.376
C13-C5	1.501
C13:C9	1.364

angle	value (degrees)
C1-C2-O3	122.2
C1-C2-N4	115.6
O3-C2-N4	122.2
C2-N4-C5	120.2
N4-C5-C6	112.8
N4-C5-C13	109.0
C6-C5-C13	109.2
C5-C6-C7	110.3
C6-C7-C8	111.6
C7-C8-C9	109.4
C8-C9-S10	125.6
C8-C9-C13	125.3
S10-C9-C13	109.1
C9-S10-C11	89.6

CC(=O)N[C@H]1CCN[C@@H](C(C)C)CC1

bond	length (Å)
C1-C2	1.510
C2=O3	1.220
C2-N4	1.357
N4-C5	1.455
C5-C6	1.521
C6-C7	1.522
C7-N8	1.461
N8-C9	1.461
C9-C10	1.536
C10-C11	1.524
C10-C12	1.524
C9-C13	1.538
C13-C14	1.530
C14-C5	1.530

angle	value (degrees)
C1-C2-O3	121.9
C1-C2-N4	115.8
O3-C2-N4	122.3
C2-N4-C5	122.1
N4-C5-C6	108.1
N4-C5-C14	110.8
C6-C5-C14	114.5
C5-C6-C7	114.5
C6-C7-N8	111.7
C7-N8-C9	115.2
N8-C9-C10	108.4
N8-C9-C13	111.3
C10-C9-C13	113.8
C9-C10-C11	111.4